Bond dissociation enthalpies, computed (isolated molecules, 298.15 K, ±0.5 kcal/mol)

C=CCOC(=O)NCN:

bond: radicals formed | bond dissociation enthalpy (kcal/mol)
C-C: [CH]=C + [CH2]OC(=O)NCN | 99.0
C-O: [CH2]C=C + NCNC([O])=O | 74.2
C-O: C=CC[O] + NCN[C]=O | 99.4
C-N: C=CCO[C]=O + [NH]CN | 101.9
C-N: C=CCOC([NH])=O + [CH2]N | 92.8
C-N: [CH2]NC(=O)OCC=C + [NH2] | 83.4
C-H: [CH]=CCOC(=O)NCN + [H] | 112.2
C-H: C=[C]COC(=O)NCN + [H] | 109.6
C-H: C=C[CH]OC(=O)NCN + [H] | 82.6
N-H: C=CCOC(=O)[N]CN + [H] | 108.6
C-H: C=CCOC(=O)N[CH]N + [H] | 92.4
N-H: C=CCOC(=O)NC[NH] + [H] | 102.1

C=CCOC(=O)NCS:

C-C: [CH]=C + [CH2]OC(=O)NCS | 99.4
C-O: [CH2]C=C + [O]C(=O)NCS | 75.1
C-O: C=CC[O] + O=[C]NCS | 100.5
C-N: C=CCO[C]=O + [NH]CS | 101.5
C-N: C=CCOC([NH])=O + [CH2]S | 90.8
C-S: [CH2]NC(=O)OCC=C + [SH] | 69.4
C-H: [CH]=CCOC(=O)NCS + [H] | 111.7
C-H: C=[C]COC(=O)NCS + [H] | 109.8
C-H: C=C[CH]OC(=O)NCS + [H] | 83.0
N-H: C=CCOC(=O)[N]CS + [H] | 108.0
C-H: C=CCOC(=O)N[CH]S + [H] | 92.4
S-H: C=CCOC(=O)NC[S] + [H] | 88.4

CCCNC(=O)OC:

C-C: [CH3] + [CH2]CNC(=O)OC | 90.4
C-C: [CH2]C + [CH2]NC(=O)OC | 83.2
C-N: [CH2]CC + COC([NH])=O | 96.4
C-N: CCC[NH] + CO[C]=O | 101.7
C-O: CCCN[C]=O + C[O] | 99.3
C-O: CCCNC([O])=O + [CH3] | 87.1
C-H: [CH2]CCNC(=O)OC + [H] | 101.4
C-H: C[CH]CNC(=O)OC + [H] | 99.5
C-H: CC[CH]NC(=O)OC + [H] | 93.8
N-H: CCC[N]C(=O)OC + [H] | 107.2
C-H: [CH2]OC(=O)NCCC + [H] | 99.0

CCCNC(=O)OCC:

C-C: [CH3] + [CH2]CNC(=O)OCC | 90.5
C-C: [CH2]C + [CH2]NC(=O)OCC | 83.1
C-N: [CH2]CC + CCOC([NH])=O | 96.3
C-N: CCC[NH] + CCO[C]=O | 101.3
C-O: CCCN[C]=O + CC[O] | 99.3
C-O: CCCNC([O])=O + [CH2]C | 89.1
C-C: [CH2]OC(=O)NCCC + [CH3] | 89.9
C-H: [CH2]CCNC(=O)OCC + [H] | 101.5
C-H: C[CH]CNC(=O)OCC + [H] | 99.7
C-H: CC[CH]NC(=O)OCC + [H] | 94.0
N-H: CCC[N]C(=O)OCC + [H] | 108.1
C-H: C[CH]OC(=O)NCCC + [H] | 97.6
C-H: [CH2]COC(=O)NCCC + [H] | 102.9

CCCNC(=O)OCF:

C-C: [CH3] + [CH2]CNC(=O)OCF | 90.6
C-C: [CH2]C + [CH2]NC(=O)OCF | 83.9
C-N: [CH2]CC + [NH]C(=O)OCF | 98.2
C-N: CCC[NH] + O=[C]OCF | 103.2
C-O: CCCN[C]=O + [O]CF | 95.0
C-O: CCCNC([O])=O + [CH2]F | 94.7
C-F: [CH2]OC(=O)NCCC + [F] | 115.9
C-H: [CH2]CCNC(=O)OCF + [H] | 101.8
C-H: C[CH]CNC(=O)OCF + [H] | 99.3
C-H: CC[CH]NC(=O)OCF + [H] | 96.4
N-H: CCC[N]C(=O)OCF + [H] | 108.5
C-H: CCCNC(=O)O[CH]F + [H] | 101.8

CCCNC(=O)OCO:

C-C: [CH3] + [CH2]CNC(=O)OCO | 90.5
C-C: [CH2]C + [CH2]NC(=O)OCO | 83.6
C-N: [CH2]CC + [NH]C(=O)OCO | 97.9
C-N: CCC[NH] + O=[C]OCO | 103.8
C-O: CCCN[C]=O + [O]CO | 99.4
C-O: CCCNC([O])=O + [CH2]O | 93.7
C-O: [CH2]OC(=O)NCCC + [OH] | 101.4
C-H: [CH2]CCNC(=O)OCO + [H] | 101.7
C-H: C[CH]CNC(=O)OCO + [H] | 99.3
C-H: CC[CH]NC(=O)OCO + [H] | 94.4
N-H: CCC[N]C(=O)OCO + [H] | 108.4
C-H: CCCNC(=O)O[CH]O + [H] | 98.0
O-H: CCCNC(=O)OC[O] + [H] | 107.7

CCCNC(=O)OCS:

C-C: [CH3] + [CH2]CNC(=O)OCS | 90.5
C-C: [CH2]C + [CH2]NC(=O)OCS | 83.6
C-N: [CH2]CC + [NH]C(=O)OCS | 97.5
C-N: CCC[NH] + O=[C]OCS | 103.2
C-O: CCCN[C]=O + [O]CS | 99.2
C-O: CCCNC([O])=O + [CH2]S | 83.4
C-S: [CH2]OC(=O)NCCC + [SH] | 74.8
C-H: [CH2]CCNC(=O)OCS + [H] | 101.5
C-H: C[CH]CNC(=O)OCS + [H] | 99.7
C-H: CC[CH]NC(=O)OCS + [H] | 94.1
N-H: CCC[N]C(=O)OCS + [H] | 108.4
C-H: CCCNC(=O)O[CH]S + [H] | 97.3
S-H: CCCNC(=O)OC[S] + [H] | 87.9

CCCOC(=O)NC:

C-C: [CH3] + [CH2]COC(=O)NC | 90.7
C-C: [CH2]C + [CH2]OC(=O)NC | 88.8
C-O: [CH2]CC + CNC([O])=O | 89.5
C-O: CCC[O] + CN[C]=O | 99.1
C-N: CCCO[C]=O + C[NH] | 101.0
C-N: CCCOC([NH])=O + [CH3] | 94.6
C-H: [CH2]CCOC(=O)NC + [H] | 101.6
C-H: C[CH]COC(=O)NC + [H] | 99.5
C-H: CC[CH]OC(=O)NC + [H] | 97.9
N-H: CCCOC(=O)[N]C + [H] | 107.1
C-H: [CH2]NC(=O)OCCC + [H] | 93.9